## Reaction thermochemistry (calculated, isolated molecules, 298.15 K, ±0.7 kcal/mol)

| reaction | ΔH (kcal/mol) | Gibbs energy of reaction (kcal/mol) |
| --- | --- | --- |
| NC(=O)CC(=O)C=CCS + [H][H] = NC(=O)CC(O)C=CCS | -13.5 | -4.8 |
| CSc1ccc(C2CO2)cc1 + ClCl = CSc1ccc(C2CO2)cc1Cl + Cl | -27.7 | -27.3 |
| C=C(COC=CC(C)=O)c1ccc(N)cc1 + [H][H] = CC(=O)C=COCC(C)c1ccc(N)cc1 | -28.8 | -20.5 |
| CC(C)(C)C1CCCCCSC1 + C = CC(C)C + CC1CCCCCSC1 | 0.4 | -1.5 |
| C#CC=CC(=O)OCc1ccc(C(F)(F)F)cc1 + ClCl = C#CC=CC(=O)OCc1ccc(C(F)(F)F)cc1Cl + Cl | -28.4 | -27.5 |
| CC(=O)OCC(=O)N(C)CCC#N + C = CC#N + CCN(C)C(=O)COC(C)=O | 2.3 | 0.7 |
| CN(C=CC1CCC1)Cc1ccc(F)cc1 + Br = CN(Cc1ccc(F)cc1)CC(Br)C1CCC1 | -14.1 | -2.8 |
| Nc1ccc(C2C3CC32)cc1 + [H][H] = Nc1ccc(C2CCC2)cc1 | -47.7 | -39.0 |
| NCC(O)Cc1nn[nH]n1 + ClCl = NCC(O)(Cl)Cc1nn[nH]n1 + Cl | -36.2 | -35.0 |
| C=CC(O)C(F)(F)F + O = OCCC(O)C(F)(F)F | -11.3 | 0.4 |
| COC(=O)c1cccc2c1CCC2 + ClCl = COC(=O)c1c(Cl)ccc2c1CCC2 + Cl | -24.7 | -24.5 |
| O=C1C=CCC(C2CC2)C1 + ClCl = O=C1C=CCC(C2(Cl)CC2)C1 + Cl | -30.2 | -29.4 |